**Tautomeric equilibria (calculated, gas phase, 298.15 K, ±0.03 eV)**

tautomer A	tautomer B	ΔH (A to B) (eV)	ΔG (A to B) (eV)	B at equilibrium (%)
CC(=O)OCC(C(=O)O)C(=O)NCC(F)(F)F	CC(=O)OCC(C(O)=NCC(F)(F)F)=C(O)O	0.899	0.888	<1
CC(=O)OCC(C(=O)O)C(=O)NCC(F)(F)F	C=C(O)OCC(C(=O)O)C(O)=NCC(F)(F)F	1.798	1.820	<1
CC(=O)OCC(C(=O)O)C(=O)NCC(F)(F)F	C=C(O)OCC(C(O)=NCC(F)(F)F)=C(O)O	1.988	2.028	<1
CC(=O)OCC(C(=O)O)C(=O)NCC(F)(F)F	C=C(O)OCC(C(=O)NCC(F)(F)F)=C(O)O	1.426	1.447	<1